Conformers of NC(=O)CC(=O)OCBr (calculated, isolated molecules, atoms numbered as in the SMILES, hydrogens last, from a machine-learned potential, ±0.4 kJ/mol)

{"conformer": "1", "shape": "H10-N1-C2-O3 5°; N1-C2-C4-C5 28°; C2-C4-C5-O6 -27°; C4-C5-O7-C8 175°; C5-O7-C8-Br9 -83°; hydrogen bond N1-H···O6 2.01 Å", "relative_energy_kj_per_mol": 0.00}
{"conformer": "2", "shape": "H10-N1-C2-O3 -175°; N1-C2-C4-C5 -10°; C2-C4-C5-O6 8°; C4-C5-O7-C8 179°; C5-O7-C8-Br9 -83°; hydrogen bond N1-H···O6 1.97 Å", "relative_energy_kj_per_mol": 1.04}
{"conformer": "3", "shape": "H10-N1-C2-O3 1°; N1-C2-C4-C5 36°; C2-C4-C5-O6 99°; C4-C5-O7-C8 175°; C5-O7-C8-Br9 -88°", "relative_energy_kj_per_mol": 6.05}
{"conformer": "4", "shape": "H10-N1-C2-O3 6°; N1-C2-C4-C5 26°; C2-C4-C5-O6 -23°; C4-C5-O7-C8 177°; C5-O7-C8-Br9 -169°; hydrogen bond N1-H···O6 1.99 Å", "relative_energy_kj_per_mol": 9.31}
{"conformer": "5", "shape": "H10-N1-C2-O3 -2°; N1-C2-C4-C5 -158°; C2-C4-C5-O6 -112°; C4-C5-O7-C8 -178°; C5-O7-C8-Br9 -87°", "relative_energy_kj_per_mol": 11.44}

15
NC(=O)CC(=O)OCBr conformer 1, 0.00 kJ/mol
N -1.9734 -1.5201 0.5227
C -1.2786 -0.9296 1.5171
O -1.6351 -0.9189 2.6787
C 0.0619 -0.3072 1.1466
C 0.2589 0.1846 -0.2582
O -0.2888 -0.2122 -1.2532
O 1.1986 1.1604 -0.2778
C 1.5515 1.6398 -1.5498
Br 2.8676 0.4939 -2.3944
H -2.8711 -1.9050 0.7530
H -1.6967 -1.3887 -0.4350
H 0.8285 -1.0674 1.3178
H 0.2595 0.4956 1.8501
H 0.6973 1.6722 -2.2142
H 2.0199 2.6025 -1.4035

15
NC(=O)CC(=O)OCBr conformer 2, 1.04 kJ/mol
N 1.7284 1.1486 1.4585
C 0.5169 1.7129 1.2891
O 0.2129 2.8073 1.7226
C -0.5391 0.9094 0.5420
C -0.1577 -0.3589 -0.1665
O 0.8966 -0.9372 -0.1365
O -1.2198 -0.8137 -0.8756
C -1.0031 -1.9896 -1.6121
Br -0.1731 -1.6079 -3.3221
H 1.9514 0.2770 1.0096
H 2.4319 1.6942 1.9210
H -1.3212 0.6609 1.2610
H -1.0088 1.5786 -0.1767
H -0.3403 -2.6694 -1.0919
H -1.9750 -2.4121 -1.8223

15
NC(=O)CC(=O)OCBr conformer 3, 6.05 kJ/mol
N -0.2907 -1.7401 -0.8324
C -0.9333 -0.8032 -1.5663
O -1.3972 -1.0180 -2.6655
C -1.0908 0.5751 -0.9194
C 0.0781 1.0068 -0.0852
O 0.9627 1.7372 -0.4207
O 0.0174 0.4289 1.1606
C 1.1173 0.6695 1.9940
Br 2.4973 -0.6702 1.7087
H -0.1795 -2.6527 -1.2339
H 0.0790 -1.5507 0.0804
H -1.9861 0.5439 -0.2989
H -1.2289 1.2869 -1.7252
H 0.7824 0.5563 3.0152
H 1.5723 1.6303 1.7887

15
NC(=O)CC(=O)OCBr conformer 4, 9.31 kJ/mol
N 1.9323 0.7639 -1.5190
C 0.8519 0.1388 -2.0319
O 0.6197 0.0532 -3.2215
C -0.0773 -0.5569 -1.0449
C -0.1265 -0.0638 0.3741
O 0.7281 0.5526 0.9634
O -1.2799 -0.4375 0.9569
C -1.3783 -0.0782 2.3285
Br -2.9112 -0.9796 3.0430
H 2.5283 1.2540 -2.1605
H 1.9973 0.9221 -0.5278
H -1.0767 -0.5486 -1.4697
H 0.2297 -1.6049 -1.0006
H -0.5029 -0.4043 2.8768
H -1.5347 0.9892 2.4332